Molecules relaxed and distorted, computed positions (Å). Atoms in the order of the SMILES, hydrogens last

N#C[C@H](CC(F)F)C(F)F:

Relaxed:
atom  x (Å)   y (Å)   z (Å)
N1    -2.021  1.041   1.678
C2    -1.391  0.661   0.786
C3    -0.572  0.174   -0.328
C4    0.817   -0.259  0.145
C5    0.741   -1.406  1.118
F6    0.129   -2.468  0.524
F7    1.995   -1.795  1.449
C8    -0.484  1.252   -1.400
F9    0.239   2.302   -0.949
F10   0.161   0.743   -2.475
H11   -1.087  -0.676  -0.776
H12   1.329   0.574   0.625
H13   1.404   -0.583  -0.712
H14   0.198   -1.180  2.035
H15   -1.459  1.617   -1.719

3100 meV higher:
atom  x (Å)   y (Å)   z (Å)
N1    -1.990  0.903   1.797
C2    -1.384  0.653   0.683
C3    -0.631  0.265   -0.395
C4    0.873   -0.260  0.142
C5    0.904   -1.358  1.180
F6    0.181   -2.538  0.541
F7    2.025   -1.725  1.453
C8    -0.445  1.130   -1.576
F9    0.230   2.355   -0.954
F10   0.144   0.696   -2.567
H11   -1.162  -0.732  -0.662
H12   1.272   0.542   0.633
H13   1.386   -0.579  -0.788
H14   0.257   -1.122  2.030
H15   -1.467  1.572   -1.752

Cc1ccc([C@H](Br)Cc2ccc(Cl)cc2)cc1:

427 meV higher:
atom  x (Å)   y (Å)   z (Å)
C1    -3.209  1.323   2.539
C2    -2.021  1.362   1.645
C3    -0.748  0.992   2.172
C4    0.383   1.011   1.353
C5    0.275   1.506   0.047
C6    1.496   1.469   -0.792
Br7   1.920   3.211   -1.546
C8    1.414   0.520   -1.962
C9    1.265   -0.940  -1.522
C10   2.384   -1.701  -1.235
C11   2.290   -3.000  -0.743
C12   1.014   -3.522  -0.460
Cl13  0.879   -5.129  0.140
C14   -0.096  -2.721  -0.662
C15   0.016   -1.485  -1.180
C16   -0.931  1.917   -0.446
C17   -2.057  1.838   0.313
H18   -3.419  2.291   3.007
H19   -4.108  1.044   1.957
H20   -3.157  0.562   3.348
H21   -0.705  0.574   3.165
H22   1.348   0.651   1.776
H23   2.368   1.232   -0.211
H24   2.269   0.601   -2.657
H25   0.531   0.786   -2.599
H26   3.355   -1.290  -1.445
H27   3.176   -3.603  -0.619
H28   -1.081  -3.165  -0.509
H29   -0.897  -0.864  -1.366
H30   -0.977  2.331   -1.451
H31   -2.992  2.160   -0.026

Relaxed:
atom  x (Å)   y (Å)   z (Å)
C1    -3.231  1.320   2.534
C2    -2.003  1.369   1.671
C3    -0.767  0.954   2.154
C4    0.373   1.022   1.356
C5    0.299   1.501   0.054
C6    1.514   1.463   -0.821
Br7   1.909   3.251   -1.541
C8    1.391   0.488   -1.992
C9    1.257   -0.926  -1.491
C10   2.395   -1.695  -1.249
C11   2.297   -2.986  -0.743
C12   1.039   -3.508  -0.474
Cl13  0.901   -5.117  0.154
C14   -0.109  -2.765  -0.703
C15   0.008   -1.477  -1.209
C16   -0.938  1.925   -0.435
C17   -2.069  1.858   0.363
H18   -3.416  2.289   3.000
H19   -4.112  1.064   1.947
H20   -3.122  0.584   3.328
H21   -0.689  0.569   3.163
H22   1.324   0.682   1.747
H23   2.392   1.221   -0.226
H24   2.277   0.580   -2.622
H25   0.527   0.765   -2.595
H26   3.372   -1.284  -1.467
H27   3.179   -3.583  -0.563
H28   -1.078  -3.190  -0.487
H29   -0.886  -0.889  -1.379
H30   -1.010  2.319   -1.441
H31   -3.021  2.190   -0.031

C[S@](=O)/C=C\[C@H](O)c1ccc(C#N)cc1:

1940 meV higher:
atom  x (Å)   y (Å)   z (Å)
C1    3.946   1.860   0.107
S2    3.832   0.002   0.064
O3    3.477   -0.310  -1.385
C4    2.496   -0.139  1.186
C5    1.222   -0.412  1.015
C6    0.550   -0.412  -0.451
O7    0.910   0.708   -1.193
C8    -0.976  -0.479  -0.375
C9    -1.524  -1.479  0.316
C10   -2.982  -1.556  0.348
C11   -3.721  -0.461  -0.017
C12   -5.172  -0.465  0.152
N13   -6.250  -0.603  0.317
C14   -3.086  0.553   -0.604
C15   -1.673  0.700   -0.739
H16   4.765   2.078   -0.478
H17   4.210   2.062   1.203
H18   3.025   2.281   -0.205
H19   2.852   -0.157  2.195
H20   0.559   -0.567  1.774
H21   0.890   -1.396  -1.013
H22   1.794   0.439   -1.605
H23   -0.959  -2.376  0.727
H24   -3.406  -2.455  0.924
H25   -3.741  1.393   -1.076
H26   -1.208  1.416   -1.307

Relaxed:
atom  x (Å)   y (Å)   z (Å)
C1    3.985   1.767   0.166
S2    3.857   -0.024  0.065
O3    3.408   -0.338  -1.323
C4    2.504   -0.193  1.200
C5    1.217   -0.408  0.915
C6    0.568   -0.427  -0.459
O7    0.957   0.672   -1.248
C8    -0.936  -0.436  -0.318
C9    -1.563  -1.522  0.295
C10   -2.939  -1.554  0.446
C11   -3.706  -0.484  -0.020
C12   -5.133  -0.508  0.135
N13   -6.284  -0.530  0.262
C14   -3.089  0.603   -0.636
C15   -1.708  0.623   -0.786
H16   4.802   2.058   -0.489
H17   4.207   2.047   1.194
H18   3.042   2.196   -0.163
H19   2.847   -0.186  2.229
H20   0.558   -0.572  1.760
H21   0.863   -1.360  -0.955
H22   1.850   0.450   -1.564
H23   -0.970  -2.356  0.650
H24   -3.424  -2.398  0.914
H25   -3.690  1.424   -0.997
H26   -1.220  1.453   -1.270

CC1(F)OCCO1:

2786 meV higher:
atom  x (Å)   y (Å)   z (Å)
C1    -1.295  1.586   -0.228
C2    -0.859  0.283   -0.460
F3    -0.659  -0.123  -1.704
O4    0.888   0.616   -0.265
C5    1.482   -0.656  -0.014
C6    0.396   -1.377  0.783
O7    -0.794  -0.648  0.466
H8    -2.339  1.324   -0.369
H9    -1.145  1.973   0.775
H10   -1.005  2.334   -0.961
H11   2.400   -0.497  0.542
H12   1.696   -1.160  -0.956
H13   0.555   -1.313  1.857
H14   0.278   -2.417  0.488

Relaxed:
atom  x (Å)   y (Å)   z (Å)
C1    -1.295  1.586   -0.228
C2    -0.457  0.360   -0.415
F3    -0.659  -0.123  -1.704
O4    0.888   0.616   -0.265
C5    1.482   -0.656  -0.014
C6    0.396   -1.377  0.783
O7    -0.794  -0.648  0.466
H8    -2.339  1.324   -0.369
H9    -1.145  1.973   0.775
H10   -1.005  2.334   -0.961
H11   2.400   -0.497  0.542
H12   1.696   -1.160  -0.956
H13   0.555   -1.313  1.857
H14   0.278   -2.417  0.488

N#C/C(O)=C\C(=O)Cc1ccc(Cl)cc1:

7795 meV higher:
atom  x (Å)   y (Å)   z (Å)
N1    -0.250  -3.134  3.951
C2    -0.662  -2.199  3.269
C3    -1.182  -1.221  2.571
O4    -2.602  -1.241  2.713
C5    -0.706  -0.255  1.668
C6    0.626   -0.297  1.697
O7    1.742   -0.795  2.164
C8    1.181   1.190   0.694
C9    0.813   0.985   -0.636
C10   1.222   -0.335  -1.412
C11   0.771   -0.629  -2.751
C12   0.007   0.487   -3.438
Cl13  -0.591  0.067   -4.912
C14   -0.526  1.450   -2.600
C15   -0.053  1.679   -1.283
H16   -2.952  -2.147  3.225
H17   -1.505  0.693   1.160
H18   2.245   0.935   0.605
H19   0.867   2.072   1.224
H20   2.033   -0.825  -0.904
H21   1.157   -1.323  -3.178
H22   -1.286  2.195   -3.217
H23   -0.407  2.514   -0.878

Relaxed:
atom  x (Å)   y (Å)   z (Å)
N1    -0.130  -3.091  3.835
C2    -0.528  -2.201  3.209
C3    -1.256  -1.184  2.497
O4    -2.603  -1.272  2.602
C5    -0.694  -0.207  1.772
C6    0.768   -0.061  1.629
O7    1.556   -0.815  2.164
C8    1.229   1.079   0.741
C9    0.772   0.855   -0.678
C10   1.260   -0.238  -1.397
C11   0.833   -0.484  -2.694
C12   -0.095  0.370   -3.277
Cl13  -0.633  0.068   -4.893
C14   -0.597  1.460   -2.583
C15   -0.158  1.695   -1.284
H16   -2.837  -2.031  3.143
H17   -1.350  0.490   1.268
H18   2.315   1.123   0.807
H19   0.815   2.015   1.121
H20   1.979   -0.903  -0.936
H21   1.213   -1.328  -3.253
H22   -1.317  2.114   -3.053
H23   -0.544  2.548   -0.741

C/N=C(\F)CNC(C)=O:

Relaxed:
atom  x (Å)   y (Å)   z (Å)
C1    3.207   0.130   0.754
N2    1.791   0.064   0.433
C3    1.309   -0.954  -0.105
F4    2.032   -2.049  -0.428
C5    -0.123  -1.136  -0.480
N6    -0.867  0.043   -0.137
C7    -2.186  0.129   -0.434
C8    -2.865  1.419   -0.051
O9    -2.779  -0.788  -0.977
H10   3.759   -0.767  0.482
H11   3.634   0.987   0.241
H12   3.307   0.304   1.824
H13   -0.186  -1.345  -1.551
H14   -0.514  -2.018  0.029
H15   -0.359  0.798   0.291
H16   -3.646  1.198   0.672
H17   -3.338  1.835   -0.936
H18   -2.180  2.151   0.372

170 meV higher:
atom  x (Å)   y (Å)   z (Å)
C1    3.188   0.157   0.758
N2    1.755   0.053   0.454
C3    1.295   -0.956  -0.098
F4    2.008   -2.030  -0.477
C5    -0.115  -1.157  -0.473
N6    -0.874  0.040   -0.135
C7    -2.189  0.155   -0.446
C8    -2.865  1.426   -0.039
O9    -2.790  -0.778  -0.940
H10   3.757   -0.772  0.455
H11   3.628   0.987   0.236
H12   3.315   0.322   1.805
H13   -0.170  -1.383  -1.588
H14   -0.508  -2.026  0.016
H15   -0.364  0.788   0.313
H16   -3.633  1.195   0.650
H17   -3.344  1.845   -0.957
H18   -2.172  2.144   0.366

O=C1OC[C@H](Cl)[C@@H]1c1ccccc1:

Relaxed:
atom  x (Å)   y (Å)   z (Å)
O1    2.576   0.639   -1.046
C2    1.469   0.990   -1.319
O3    1.216   2.130   -2.013
C4    -0.191  2.294   -2.210
C5    -0.856  1.435   -1.147
Cl6   -1.003  2.347   0.378
C7    0.148   0.286   -1.026
C8    0.090   -0.561  0.210
C9    0.859   -0.279  1.336
C10   0.732   -1.056  2.481
C11   -0.164  -2.118  2.515
C12   -0.931  -2.408  1.393
C13   -0.800  -1.634  0.246
H14   -0.454  1.935   -3.207
H15   -0.426  3.349   -2.120
H16   -1.855  1.113   -1.418
H17   -0.026  -0.353  -1.900
H18   1.565   0.539   1.316
H19   1.335   -0.829  3.349
H20   -0.260  -2.719  3.407
H21   -1.626  -3.236  1.407
H22   -1.395  -1.865  -0.629

390 meV higher:
atom  x (Å)   y (Å)   z (Å)
O1    2.570   0.632   -1.067
C2    1.470   0.999   -1.316
O3    1.210   2.116   -2.034
C4    -0.216  2.316   -2.234
C5    -0.852  1.464   -1.173
Cl6   -0.994  2.364   0.412
C7    0.158   0.270   -1.019
C8    0.073   -0.558  0.205
C9    0.843   -0.301  1.306
C10   0.703   -1.050  2.478
C11   -0.156  -2.092  2.493
C12   -0.917  -2.383  1.369
C13   -0.807  -1.617  0.228
H14   -0.461  1.945   -3.184
H15   -0.440  3.328   -2.103
H16   -1.846  1.117   -1.427
H17   -0.043  -0.381  -1.917
H18   1.561   0.562   1.340
H19   1.312   -0.831  3.359
H20   -0.283  -2.699  3.392
H21   -1.625  -3.272  1.398
H22   -1.367  -1.874  -0.598